Bonds broken and formed (computed, isolated molecules, 298.15 K, bond dissociation enthalpies in kJ/mol, from a machine-learned potential, ±2 kJ/mol):

O=[N+]([O-])CC#CCO + CCl (chloromethane) -> CC#CCO + O=[N+]([O-])CCl; broken C-C in O=[N+]([O-])CC#CCO 504, C-Cl in CCl (chloromethane) 350; formed C-C in CC#CCO 526, C-Cl in O=[N+]([O-])CCl 323; ΔH 854 - 849 = 5 kJ/mol